# Bonds broken and formed (computed, isolated molecules, 298.15 K, bond dissociation enthalpies in kJ/mol, ±2 kJ/mol)

C#Cc1ccc(C(=O)O)[nH]1 + CCl (chloromethane) → C#Cc1ccc(C)[nH]1 + O=C(O)Cl; broken C-C in C#Cc1ccc(C(=O)O)[nH]1 489, C-Cl in CCl (chloromethane) 350; formed C-C in C#Cc1ccc(C)[nH]1 466, C-Cl in O=C(O)Cl 352; ΔH 839 - 818 = 21 kJ/mol